Calculated positions (Å) and forces (eV/Å, ±0.009), distorted molecules. Atoms in the order of the SMILES, hydrogens last

**CS[C@@H](C=O)/C=C\Cl**

Energy above the relaxed shape: 1.003 eV

15
positions, forces
C 0.440 2.055 0.144 0.940 0.857 -2.300
S -0.610 1.173 -0.957 -1.545 1.447 -1.454
C -0.149 -0.500 -0.761 -0.040 -1.103 1.964
C 1.238 -0.651 -1.335 -3.120 -0.022 3.206
O 2.157 -0.661 -0.604 3.129 -0.001 1.171
C -0.299 -0.917 0.692 5.292 1.772 0.019
C -1.342 -1.286 1.332 -3.087 -2.387 2.358
Cl -2.827 -1.566 0.497 -0.591 0.041 -0.234
H 1.440 1.760 -0.026 1.331 -0.238 -0.382
H 0.267 1.821 1.110 -1.023 -0.317 3.181
H 0.395 3.126 -0.083 -0.364 -0.348 0.171
H -0.867 -1.086 -1.278 -0.696 -0.270 -1.033
H 1.240 -0.708 -2.338 0.584 -0.110 -4.050
H 0.636 -0.759 1.347 -1.396 -0.415 -1.200
H -1.438 -1.703 2.383 0.587 1.093 -1.415

**Br[C@@H]1C=CC2=CC=C[C@@H]21**

Energy above the relaxed shape: 0.501 eV

16
positions, forces
Br 1.203 1.674 1.744 -0.046 -0.083 0.014
C 0.309 1.521 -0.019 1.857 2.502 -0.510
C -1.126 1.695 0.163 -1.462 0.449 0.470
C -1.770 0.517 0.130 2.039 -0.838 -0.521
C -0.763 -0.548 -0.139 -1.939 3.763 -0.342
C -0.471 -1.755 0.222 -1.225 -4.112 1.443
C 0.923 -1.985 0.037 3.199 -0.029 -0.280
C 1.572 -0.830 -0.378 -3.001 -1.271 0.895
C 0.437 0.159 -0.592 1.975 -0.564 -2.259
H 0.821 2.356 -0.603 -0.715 -1.214 0.736
H -1.606 2.641 0.407 0.268 -0.178 -0.147
H -2.774 0.352 0.310 -1.787 -0.213 0.328
H -1.153 -2.523 0.655 0.588 0.821 -0.385
H 1.477 -2.933 0.243 -0.788 0.845 -0.239
H 2.574 -0.741 -0.656 1.232 0.259 -0.291
H 0.406 0.294 -1.726 -0.198 -0.136 1.090